Heats of reaction (computed, gas phase, 298.15 K, ±3 kJ/mol)

| reaction | reaction enthalpy (kJ/mol) |
| --- | --- |
| FCC(=S)COC(F)(F)F + methane (C) ⇌ CCOC(F)(F)F + FCC=S | 11 |
| FCC(=S)COC(F)(F)F + chlorine (ClCl) ⇌ FC(Cl)C(=S)COC(F)(F)F + hydrogen chloride (Cl) | -120 |